Relaxed molecules, calculated positions (Å). Atoms in the order of the SMILES, hydrogens last

COC(=O)[C@@H](O)CBr:

atom x y z
C1 0.680 -2.297 -0.558
O2 0.514 -1.108 0.230
C3 0.455 0.018 -0.474
O4 0.580 0.095 -1.670
C5 0.203 1.228 0.404
O6 0.204 2.387 -0.374
C7 -1.087 1.080 1.192
Br8 -2.594 0.706 0.028
H9 0.752 -3.109 0.155
H10 1.581 -2.226 -1.159
H11 -0.181 -2.428 -1.208
H12 1.014 1.283 1.138
H13 0.224 2.101 -1.296
H14 -1.029 0.258 1.896
H15 -1.315 2.012 1.697

N#Cc1ccc(CCC(N)=O)cc1:

atom x y z
N1 1.834 -4.680 -1.642
C2 1.271 -3.703 -1.375
C3 0.576 -2.492 -1.047
C4 0.367 -1.524 -2.031
C5 -0.308 -0.357 -1.708
C6 -0.784 -0.134 -0.415
C7 -1.479 1.155 -0.073
C8 -0.492 2.231 0.382
C9 0.117 1.888 1.727
N10 1.423 2.220 1.882
O11 -0.533 1.372 2.618
C12 -0.568 -1.111 0.560
C13 0.107 -2.283 0.251
H14 0.726 -1.696 -3.035
H15 -0.477 0.390 -2.474
H16 -2.022 1.518 -0.945
H17 -2.198 0.991 0.727
H18 -1.015 3.182 0.505
H19 0.286 2.379 -0.370
H20 1.963 2.602 1.132
H21 1.862 2.033 2.763
H22 -0.925 -0.940 1.566
H23 0.271 -3.037 1.006

C=C/C=C\C(=C)CCO:

atom x y z
C1 0.966 -2.878 1.563
C2 0.541 -1.688 1.115
C3 -0.794 -1.508 0.571
C4 -1.405 -0.415 0.063
C5 -0.956 0.965 -0.126
C6 -1.841 1.849 -0.623
C7 0.457 1.409 0.139
C8 1.407 0.925 -0.956
O9 1.098 1.510 -2.208
H10 1.961 -3.003 1.964
H11 0.325 -3.749 1.533
H12 1.217 -0.849 1.164
H13 -1.393 -2.413 0.582
H14 -2.426 -0.573 -0.268
H15 -2.854 1.553 -0.864
H16 -1.570 2.883 -0.782
H17 0.800 1.066 1.114
H18 0.489 2.498 0.149
H19 2.425 1.231 -0.725
H20 1.386 -0.165 -1.027
H21 0.165 1.352 -2.377

c1csc(-c2cccnc2-c2cccs2)c1:

atom x y z
C1 3.034 -0.832 -1.314
C2 2.282 -1.041 -2.435
S3 0.625 -1.234 -2.056
C4 0.915 -1.019 -0.374
C5 -0.190 -1.061 0.600
C6 -0.344 -2.198 1.391
C7 -1.395 -2.284 2.289
C8 -2.286 -1.221 2.346
N9 -2.153 -0.118 1.618
C10 -1.118 -0.013 0.768
C11 -1.053 1.271 0.061
C12 -0.045 1.872 -0.660
C13 -0.406 3.152 -1.146
C14 -1.680 3.502 -0.792
S15 -2.441 2.296 0.146
C16 2.248 -0.826 -0.129
H17 4.103 -0.689 -1.334
H18 2.614 -1.103 -3.456
H19 0.361 -3.009 1.278
H20 -1.533 -3.155 2.912
H21 -3.141 -1.250 3.009
H22 0.920 1.425 -0.826
H23 0.249 3.781 -1.729
H24 -2.204 4.412 -1.030
H25 2.640 -0.660 0.863

N/C=C\C=N\[C@@H]1CO1:

atom x y z
N1 2.235 -1.104 -0.190
C2 2.391 -0.045 0.628
C3 1.376 0.734 1.090
C4 -0.003 0.531 0.749
N5 -0.408 -0.420 -0.025
C6 -1.798 -0.490 -0.302
C7 -2.432 0.424 -1.248
O8 -2.673 0.535 0.164
H9 3.028 -1.616 -0.519
H10 1.296 -1.325 -0.495
H11 3.410 0.171 0.923
H12 1.621 1.551 1.749
H13 -0.730 1.223 1.172
H14 -2.202 -1.490 -0.197
H15 -1.825 1.219 -1.665
H16 -3.285 0.106 -1.833

C=C[C@@H](O/C=C/OC(C)=O)OC(C)=O:

atom x y z
C1 2.710 -2.288 2.809
C2 2.438 -1.879 1.573
C3 1.182 -1.157 1.237
O4 1.526 0.045 0.606
C5 0.468 0.897 0.417
C6 0.380 1.597 -0.707
O7 -0.635 2.529 -0.811
C8 -0.831 3.082 -2.038
C9 -1.968 4.053 -1.989
O10 -0.176 2.806 -3.004
O11 0.446 -1.969 0.316
C12 -0.905 -1.976 0.437
C13 -1.522 -2.789 -0.658
O14 -1.505 -1.403 1.308
H15 2.023 -2.103 3.623
H16 3.623 -2.817 3.037
H17 3.116 -2.055 0.748
H18 0.557 -0.972 2.110
H19 -0.250 0.980 1.222
H20 1.057 1.514 -1.542
H21 -1.798 4.784 -1.203
H22 -2.062 4.544 -2.951
H23 -2.887 3.519 -1.751
H24 -1.064 -3.775 -0.691
H25 -1.329 -2.300 -1.611
H26 -2.589 -2.867 -0.490